Computed enthalpies of homolysis (gas phase, 298.15 K, from a machine-learned potential, ±0.03 eV):

Brc1ccc2c(-c3ccccc3)c[nH]c2c1:

bond: radicals formed; enthalpy of homolysis (eV)
- C-Br: [Br] + [c]1ccc2c(-c3ccccc3)c[nH]c2c1; 3.580
- C-C: Brc1ccc2[c]c[nH]c2c1 + [c]1ccccc1; 5.449
- C-H: Brc1[c]cc2c(-c3ccccc3)c[nH]c2c1 + [H]; 4.955
- C-H: Brc1c[c]c2c(-c3ccccc3)c[nH]c2c1 + [H]; 4.888
- C-H: Brc1ccc2c(-c3[c]cccc3)c[nH]c2c1 + [H]; 4.887
- C-H: Brc1ccc2c(-c3c[c]ccc3)c[nH]c2c1 + [H]; 4.877
- C-H: Brc1ccc2c(-c3cc[c]cc3)c[nH]c2c1 + [H]; 4.898
- C-H: Brc1ccc2c(-c3ccccc3)[c][nH]c2c1 + [H]; 5.179
- N-H: Brc1ccc2c(c1)[N]C=C2c1ccccc1 + [H]; 3.808
- C-H: Brc1[c]c2[nH]cc(-c3ccccc3)c2cc1 + [H]; 4.974

Brc1ccc2c(C3CC3)c[nH]c2c1:

- C-Br: [Br] + [c]1ccc2c(C3CC3)c[nH]c2c1; 3.581
- C-C: Brc1ccc2[c]c[nH]c2c1 + [CH]1CC1; 5.191
- C-H: Brc1[c]cc2c(C3CC3)c[nH]c2c1 + [H]; 4.955
- C-H: Brc1c[c]c2c(C3CC3)c[nH]c2c1 + [H]; 4.889
- C-H: Brc1ccc2c([C]3CC3)c[nH]c2c1 + [H]; 4.224
- C-H: Brc1ccc2c(C3[CH]C3)c[nH]c2c1 + [H]; 4.717
- C-H: Brc1ccc2c(C3CC3)[c][nH]c2c1 + [H]; 5.177
- N-H: Brc1ccc2c(c1)[N]C=C2C1CC1 + [H]; 3.825
- C-H: Brc1[c]c2[nH]cc(C3CC3)c2cc1 + [H]; 4.970

C#Cc1c[nH]c2cc(C(=O)O)ccc12:

- C-C: [C]#C + O=C(O)c1ccc2[c]c[nH]c2c1; 6.425
- C-C: C#Cc1c[nH]c2c[c]ccc12 + O=[C]O; 4.691
- C-O: C#Cc1c[nH]c2cc([C]=O)ccc12 + [OH]; 4.738
- C-H: [C]#Cc1c[nH]c2cc(C(=O)O)ccc12 + [H]; 5.445
- C-H: C#Cc1[c][nH]c2cc(C(=O)O)ccc12 + [H]; 5.213
- N-H: C#CC1=C[N]c2cc(C(=O)O)ccc21 + [H]; 3.905
- C-H: C#Cc1c[nH]c2[c]c(C(=O)O)ccc12 + [H]; 4.984
- O-H: C#Cc1c[nH]c2cc(C([O])=O)ccc12 + [H]; 4.733
- C-H: C#Cc1c[nH]c2cc(C(=O)O)[c]cc12 + [H]; 4.953
- C-H: C#Cc1c[nH]c2cc(C(=O)O)c[c]c12 + [H]; 4.962

C#Cc1c[nH]c2cc(C(=O)OC)ccc12:

- C-C: [C]#C + COC(=O)c1ccc2[c]c[nH]c2c1; 6.426
- C-C: C#Cc1c[nH]c2c[c]ccc12 + CO[C]=O; 4.728
- C-O: C#Cc1c[nH]c2cc([C]=O)ccc12 + C[O]; 4.344
- C-O: C#Cc1c[nH]c2cc(C([O])=O)ccc12 + [CH3]; 3.779
- C-H: [C]#Cc1c[nH]c2cc(C(=O)OC)ccc12 + [H]; 5.431
- C-H: C#Cc1[c][nH]c2cc(C(=O)OC)ccc12 + [H]; 5.210
- N-H: C#CC1=C[N]c2cc(C(=O)OC)ccc21 + [H]; 3.894
- C-H: C#Cc1c[nH]c2[c]c(C(=O)OC)ccc12 + [H]; 4.981
- C-H: C#Cc1c[nH]c2cc(C(=O)O[CH2])ccc12 + [H]; 4.295
- C-H: C#Cc1c[nH]c2cc(C(=O)OC)[c]cc12 + [H]; 4.946
- C-H: C#Cc1c[nH]c2cc(C(=O)OC)c[c]c12 + [H]; 4.957

C#Cc1c[nH]c2cc(C(C)(C)C)ccc12:

- C-C: [C]#C + CC(C)(C)c1ccc2[c]c[nH]c2c1; 6.432
- C-C: C#Cc1c[nH]c2c[c]ccc12 + C[C](C)C; 4.275
- C-C: C#Cc1c[nH]c2cc([C](C)C)ccc12 + [CH3]; 3.276
- C-H: [C]#Cc1c[nH]c2cc(C(C)(C)C)ccc12 + [H]; 5.374
- C-H: C#Cc1[c][nH]c2cc(C(C)(C)C)ccc12 + [H]; 5.207
- N-H: C#CC1=C[N]c2cc(C(C)(C)C)ccc21 + [H]; 3.818
- C-H: C#Cc1c[nH]c2[c]c(C(C)(C)C)ccc12 + [H]; 4.873
- C-H: C#Cc1c[nH]c2cc(C([CH2])(C)C)ccc12 + [H]; 4.423
- C-H: C#Cc1c[nH]c2cc(C(C)(C)C)[c]cc12 + [H]; 4.844
- C-H: C#Cc1c[nH]c2cc(C(C)(C)C)c[c]c12 + [H]; 4.931

C#Cc1c[nH]c2cc(C(C)=O)ccc12:

- C-C: [C]#C + CC(=O)c1ccc2[c]c[nH]c2c1; 6.427
- C-C: C#Cc1c[nH]c2c[c]ccc12 + C[C]=O; 4.305
- C-C: C#Cc1c[nH]c2cc([C]=O)ccc12 + [CH3]; 3.676
- C-H: [C]#Cc1c[nH]c2cc(C(C)=O)ccc12 + [H]; 5.430
- C-H: C#Cc1[c][nH]c2cc(C(C)=O)ccc12 + [H]; 5.209
- N-H: C#CC1=C[N]c2cc(C(C)=O)ccc21 + [H]; 3.895
- C-H: C#Cc1c[nH]c2[c]c(C(C)=O)ccc12 + [H]; 4.916
- C-H: C#Cc1c[nH]c2cc(C([CH2])=O)ccc12 + [H]; 4.192
- C-H: C#Cc1c[nH]c2cc(C(C)=O)[c]cc12 + [H]; 4.867
- C-H: C#Cc1c[nH]c2cc(C(C)=O)c[c]c12 + [H]; 4.954

C#Cc1c[nH]c2cc(CO)ccc12:

- C-C: [C]#C + OCc1ccc2[c]c[nH]c2c1; 6.431
- C-C: C#Cc1c[nH]c2c[c]ccc12 + [CH2]O; 4.320
- C-O: C#Cc1c[nH]c2cc([CH2])ccc12 + [OH]; 3.510
- C-H: [C]#Cc1c[nH]c2cc(CO)ccc12 + [H]; 5.393
- C-H: C#Cc1[c][nH]c2cc(CO)ccc12 + [H]; 5.208
- N-H: C#CC1=C[N]c2cc(CO)ccc21 + [H]; 3.846
- C-H: C#Cc1c[nH]c2[c]c(CO)ccc12 + [H]; 4.962
- C-H: C#Cc1c[nH]c2cc([CH]O)ccc12 + [H]; 3.588
- O-H: C#Cc1c[nH]c2cc(C[O])ccc12 + [H]; 4.532
- C-H: C#Cc1c[nH]c2cc(CO)[c]cc12 + [H]; 4.917
- C-H: C#Cc1c[nH]c2cc(CO)c[c]c12 + [H]; 4.944

C#Cc1c[nH]c2cc(N)ccc12:

- C-C: [C]#C + Nc1ccc2[c]c[nH]c2c1; 6.434
- C-N: C#Cc1c[nH]c2c[c]ccc12 + [NH2]; 4.485
- C-H: [C]#Cc1c[nH]c2cc(N)ccc12 + [H]; 5.343
- C-H: C#Cc1[c][nH]c2cc(N)ccc12 + [H]; 5.211
- N-H: C#CC1=C[N]c2cc(N)ccc21 + [H]; 3.682
- C-H: C#Cc1c[nH]c2[c]c(N)ccc12 + [H]; 4.964
- N-H: C#Cc1c[nH]c2cc([NH])ccc12 + [H]; 3.815
- C-H: C#Cc1c[nH]c2cc(N)[c]cc12 + [H]; 4.925
- C-H: C#Cc1c[nH]c2cc(N)c[c]c12 + [H]; 4.941